**Geometry, computed (gas phase, Å, at the energy minimum)**

24
C7H14O2S
H 1.4915 3.5674 -1.1624
O 2.9879 1.4609 -0.0422
H -2.2847 -1.4404 -1.3567
H -0.9128 0.5323 -0.8160
H -1.4078 0.9855 0.8200
H 0.9824 3.3387 0.5315
H 0.1834 -1.8457 -1.0792
C 0.9096 2.9513 -0.4810
H -1.2920 -1.3465 1.5296
H -0.1227 2.8916 -0.8137
O 1.4268 0.8080 -1.8571
H -3.2781 -1.0138 0.0383
H 1.4098 -1.3622 1.6648
H 0.1455 -2.9339 0.3135
C 1.2386 -1.0614 0.6321
S 1.6479 1.3463 -0.5433
H -2.6334 -2.6464 -0.1175
C 0.1149 -1.8882 0.0104
C 0.7012 0.3929 0.6231
C -0.7878 0.2994 0.2446
H 0.8628 0.8834 1.5823
C -1.1571 -1.1723 0.4569
C -2.4124 -1.5926 -0.2838
H 2.1864 -1.1545 0.1057

Structure: C[C@H]1CC[C@@H](S(C)(=O)=O)C1

27
C12H12O3
C -0.1368 -2.7407 -0.0107
C 0.6060 -0.4443 0.8314
H -1.1778 0.6384 -2.4639
C -0.7504 -3.8084 0.4972
H 2.2170 -1.8283 -0.9751
C -1.1360 3.3719 0.2529
H 2.8609 -2.8075 0.3668
C 2.2681 -1.9360 0.1078
H 0.9630 -2.3179 1.7605
O 2.3118 1.1224 1.6676
O 2.9242 -0.7806 0.6593
C -1.1745 1.4160 -1.7136
C 2.0115 0.0992 1.1262
H -2.3903 4.5127 -1.0621
H -0.1075 -0.1626 1.6040
H -0.5495 -4.1480 1.5048
H -1.1062 4.1339 1.0189
C -1.8519 3.5880 -0.9154
C -0.4652 1.2099 -0.5327
O 0.1816 0.0002 -0.4448
H 0.1623 2.0552 1.3472
C -1.8630 2.6042 -1.9016
H -0.3563 -2.4152 -1.0192
H -1.4710 -4.3676 -0.0809
C 0.8747 -1.9411 0.7388
C -0.4314 2.1859 0.4555
H -2.4133 2.7602 -2.8186

Structure: C=C[C@H]1COC(=O)[C@H]1Oc1ccccc1

56
C18H34S3Si
C 1.1048 0.1825 0.5720
H 2.4735 0.0215 -3.3989
H 4.4741 0.1799 1.7234
H 3.0266 2.8041 1.8280
H 1.1005 -2.1833 -2.4356
Si 2.0377 0.5405 2.2090
H 2.6485 2.5154 3.5218
H -5.5049 -0.6038 -1.2804
H -2.9496 1.9007 1.1379
H -2.2794 -0.1353 2.4174
H 4.0499 -0.1722 3.3925
H 3.6864 -1.3478 2.1319
C 1.8404 0.2010 -0.7991
C 2.4969 1.5693 -0.9948
C 0.3603 -1.5372 -1.9652
C -4.2913 0.5408 0.1889
H 0.6895 -0.8184 0.7352
H 2.5513 -1.8356 -0.4404
H 3.0877 1.6066 -1.9087
H 0.8129 -1.2376 3.4418
C -3.1909 -1.6359 1.1483
H -1.6375 -0.2549 -0.5531
H 0.1849 -1.9042 -0.9539
C 0.9759 -0.1663 3.5752
C -4.4194 -0.8917 0.6501
H -5.3468 -1.1426 1.1456
H 3.7607 -0.5892 -0.1575
H -5.1392 1.1797 0.3969
C 2.2870 2.3710 2.5011
H 1.4775 -0.0280 4.5351
H 1.3654 1.3883 -3.4574
H 3.3297 -1.0284 -1.7992
H -2.8511 -2.3397 0.3843
H 3.1741 1.7780 -0.1664
H 1.7497 2.3628 -1.0305
C -1.0312 -0.5675 -4.1511
C -1.7776 0.2851 0.3861
H -1.6623 -0.9017 -4.9713
C -2.0382 -0.7017 1.5135
H -2.8211 1.8885 -0.6154
H -3.7037 -0.8457 -1.4429
C 3.7172 -0.2816 2.3576
H -1.1458 -1.2901 1.7337
H -3.4578 -2.2301 2.0227
H -0.0271 0.5612 -1.7808
C -4.5328 -0.5494 -0.8133
H -1.3578 0.4233 -3.8394
S 0.6533 -0.4963 -4.7604
H 1.3585 2.9304 2.3941
H 0.0040 0.3221 3.6255
C 0.8370 -0.0834 -1.9582
C -2.9569 1.2483 0.2591
S -1.2318 -1.7658 -2.8053
C 2.9303 -0.8765 -0.7956
C 1.4242 0.3096 -3.3255
S -0.3164 1.3308 0.6717

Structure: CC(C)(C1CSCSC1)[C@H](S[C@H]1CC[C@@H]2C[C@@H]2C1)[Si](C)(C)C

37
C14H13BClN5O3
H 1.8906 1.8285 -0.0531
H 4.6695 -0.1279 -1.6251
N 0.0715 0.0721 -3.9582
C 0.2666 -1.0921 4.1657
N -0.8841 0.0030 0.7718
C -1.9242 0.0646 4.2878
C 3.7388 -0.1922 -2.1883
C -0.8411 -0.6093 4.9283
C 1.2375 0.0061 -1.9659
H -3.7164 0.8687 5.3831
H 1.0468 -1.2240 2.1959
H 3.7911 0.4936 -3.0306
O -2.1659 -0.0289 -5.6007
C 0.0524 -0.2013 -1.2377
C -1.0863 -0.1381 -3.3146
H 3.6453 1.7028 -0.2128
N 0.1497 -0.3743 0.1678
O -2.2474 -0.0789 6.4615
O -3.5601 -0.4362 -3.7314
H -2.0708 -0.4744 -1.4184
N -1.0232 -0.7019 6.2310
C 2.6999 1.5838 -0.7411
H -1.2279 0.1119 -5.7815
N 1.2189 0.1422 -3.2924
C 0.2401 -0.8815 2.8259
C 2.5703 0.1553 -1.2769
H -4.2495 -0.4566 -4.3986
H 2.5648 -0.5237 -0.4224
C -0.8512 -0.2028 2.1651
H 2.6765 2.2960 -1.5665
Cl -3.2487 1.0789 2.1671
C -1.9226 0.2651 2.8833
B -2.3356 -0.2036 -4.2701
H 1.0839 -1.6045 4.6496
C -2.7676 0.3671 5.3192
C -1.1370 -0.2872 -1.9289
H 3.6447 -1.2005 -2.5879

Structure: CC(C)c1nnc(B(O)O)cc1/N=N/c1ccc2nocc2c1Cl

19
C8H9NO
H -1.1596 -1.0260 0.9910
C -0.6505 -0.4686 0.2105
C 0.1468 -0.7233 2.8861
H 1.9692 1.8296 -2.1071
C 0.9912 0.0794 2.0078
H 1.1034 0.2871 -2.2742
C 0.4858 0.1612 0.5801
C -2.4509 -1.2694 -1.2002
N -0.5369 -1.3619 3.5653
H -2.9679 -1.3381 -2.1454
C 1.1499 1.2274 -1.7274
H 0.2097 1.7564 -1.8777
H -2.8659 -1.8110 -0.3607
H 1.0790 1.0827 2.4245
O 2.3796 1.4772 0.2698
C 1.3986 0.9875 -0.2622
H 2.0008 -0.3312 2.0178
C -1.3324 -0.5422 -1.0697
H -0.9500 -0.0168 -1.9284

Structure: C=C/C=C(/CC#N)C(C)=O

23
C9H9N3O2
C 1.0512 0.6225 -0.2105
H -0.5247 -2.3005 1.6699
C -0.1722 0.1495 -0.6577
C -4.1573 -1.6520 -0.8722
N 1.8562 1.6612 -0.6480
H 1.6867 -1.4147 2.4383
H 3.7091 3.4877 -0.2652
O -3.0411 0.4182 -0.3598
C 1.1773 -0.9836 1.5893
C -0.0513 -1.4723 1.1637
H 4.6644 2.5160 0.6926
O -1.8873 -1.5303 -0.3269
C -3.0033 -0.7725 -0.4958
C 1.7356 0.0799 0.8899
H -5.0419 -1.0432 -1.0170
N 3.9977 2.5439 -0.0625
H 1.7648 2.1681 -1.5082
C 2.9561 1.6698 0.1721
H -0.6991 0.5778 -1.4955
C -0.6996 -0.9103 0.0642
H -3.9201 -2.1968 -1.7835
H -4.3282 -2.3838 -0.0858
N 2.9270 0.7656 1.1086

Structure: CC(=O)Oc1ccc2nc(N)[nH]c2c1